Bond dissociation enthalpies of CCc1ccc2cccc(OC)c2c1, calculated (gas phase, 298.15 K, ±0.03 eV)

{"bond": "C-C", "radicals_formed": "[CH3] (methyl radical) + [CH2]c1ccc2cccc(OC)c2c1", "bond_dissociation_enthalpy_ev": 3.317}
{"bond": "C-C", "radicals_formed": "[CH2]C (ethyl radical) + COc1cccc2cc[c]cc12", "bond_dissociation_enthalpy_ev": 4.442}
{"bond": "C-O", "radicals_formed": "CCc1ccc2ccc[c]c2c1 + C[O] (methoxy radical)", "bond_dissociation_enthalpy_ev": 4.443}
{"bond": "C-O", "radicals_formed": "CCc1ccc2cccc([O])c2c1 + [CH3] (methyl radical)", "bond_dissociation_enthalpy_ev": 2.554}
{"bond": "C-H", "radicals_formed": "[CH2]Cc1ccc2cccc(OC)c2c1 + [H] (hydrogen atom)", "bond_dissociation_enthalpy_ev": 4.402}
{"bond": "C-H", "radicals_formed": "C[CH]c1ccc2cccc(OC)c2c1 + [H] (hydrogen atom)", "bond_dissociation_enthalpy_ev": 3.742}
{"bond": "C-H", "radicals_formed": "CCc1[c]cc2cccc(OC)c2c1 + [H] (hydrogen atom)", "bond_dissociation_enthalpy_ev": 4.874}
{"bond": "C-H", "radicals_formed": "CCc1c[c]c2cccc(OC)c2c1 + [H] (hydrogen atom)", "bond_dissociation_enthalpy_ev": 4.897}
{"bond": "C-H", "radicals_formed": "CCc1ccc2[c]ccc(OC)c2c1 + [H] (hydrogen atom)", "bond_dissociation_enthalpy_ev": 4.937}
{"bond": "C-H", "radicals_formed": "CCc1ccc2c[c]cc(OC)c2c1 + [H] (hydrogen atom)", "bond_dissociation_enthalpy_ev": 4.878}
{"bond": "C-H", "radicals_formed": "CCc1ccc2cc[c]c(OC)c2c1 + [H] (hydrogen atom)", "bond_dissociation_enthalpy_ev": 4.889}
{"bond": "C-H", "radicals_formed": "[CH2]Oc1cccc2ccc(CC)cc12 + [H] (hydrogen atom)", "bond_dissociation_enthalpy_ev": 4.239}
{"bond": "C-H", "radicals_formed": "CCc1[c]c2c(OC)cccc2cc1 + [H] (hydrogen atom)", "bond_dissociation_enthalpy_ev": 4.929}